Computed electron affinities of radicals (gas phase, 298.15 K, ±2 kJ/mol)

| radical | anion | electron affinity (kJ/mol) |
| --- | --- | --- |
| [CH2]C(=O)NC1C=C([SiH3])C1 | [CH2-]C(=O)NC1C=C([SiH3])C1 | 165.9 |
| CC(=O)[N]C1C=C([SiH3])C1 | CC(=O)[N-]C1C=C([SiH3])C1 | 276.6 |
| CC(O)(C#N)C([O])=O | CC(O)(C#N)C(=O)[O-] | 451.1 |
| [NH]C(=O)c1ccnc([N+](=O)[O-])c1 | [NH-]C(=O)c1ccnc([N+](=O)[O-])c1 | 366.8 |